Computed enthalpies of isomers (gas phase, 298.15 K, ±2 kJ/mol)

**C12H16O2**

isomer	ΔH relative to the lowest isomer listed (kJ/mol)
C=CC[C@@H](CO)COc1ccccc1	0
c1ccc(COCOCC2CC2)cc1	54

**C5H11NO**

isomer	ΔH relative to the lowest isomer listed (kJ/mol)
CCC(=N)CCO	0
C/N=C(\C)COC	81
ONC1CCCC1	119